**Tautomeric equilibria (computed, isolated molecules, 298.15 K, from a machine-learned potential, ±1.5 kJ/mol)**

| tautomer A | tautomer B | ΔH (A to B) (kJ/mol) | ΔG (A to B) (kJ/mol) |
| --- | --- | --- | --- |
| [O-][N+](O)=C=C=[N+]([O-])O | O=[N+]([O-])C=C[N+](=O)[O-] | -263.1 | -253.9 |
| O=[N+]([O-])C=C=[N+]([O-])O | O=[N+]([O-])C=C[N+](=O)[O-] | -145.7 | -142.5 |